# Calculated bond lengths and angles of CO[C@@H]1N[C@@H]1C=O (isolated molecules, atoms numbered as in the SMILES, hydrogens last)

bond: length (Å)
C1-O2: 1.420
O2-C3: 1.375
C3-N4: 1.446
N4-C5: 1.486
C5-C6: 1.487
C6=O7: 1.207
C5-C3: 1.477
C1-H8: 1.085
C1-H9: 1.093
C1-H10: 1.090
C3-H11: 1.087
N4-H12: 1.013
C5-H13: 1.082
C6-H14: 1.100

angle: value (degrees)
C1-O2-C3: 111.3
O2-C3-N4: 116.3
O2-C3-C5: 118.2
N4-C3-C5: 61.1
C3-N4-C5: 60.5
N4-C5-C6: 114.3
N4-C5-C3: 58.4
C6-C5-C3: 119.4
C5-C6-O7: 122.4